**Computed bonds broken and formed (gas phase, 298.15 K, bond dissociation enthalpies in kJ/mol, ±2 kJ/mol)**

CC(=O)C1CCC1CF + C -> CC1CCC1CF + CC=O; broken C-C in CC(=O)C1CCC1CF 359, C-H in C 438; formed C-C in CC1CCC1CF 382, C-H in CC=O 373; ΔH 797 - 755 = 42 kJ/mol